Relaxed molecules, computed positions (Å). Atoms in the order of the SMILES, hydrogens last

atom x y z
C1 2.279 2.291 1.065
O2 1.734 0.986 0.940
C3 0.569 0.987 0.177
C4 -0.712 1.475 0.902
O5 -1.050 2.473 1.483
N6 -1.325 0.271 0.677
C7 -0.128 -0.388 0.118
C8 -0.324 -1.010 -1.247
C9 -1.306 -2.159 -1.227
O10 -0.816 -3.134 -0.315
H11 1.570 2.966 1.544
H12 2.549 2.689 0.083
H13 3.171 2.199 1.676
H14 0.723 1.453 -0.802
H15 -2.128 -0.122 1.140
H16 0.332 -1.085 0.815
H17 -0.688 -0.251 -1.942
H18 0.642 -1.368 -1.609
H19 -1.406 -2.580 -2.230
H20 -2.291 -1.799 -0.912
H21 -1.399 -3.894 -0.335

Bonds of each atom but hydrogen, with their lengths:
C1: O2 1.420, H11 1.090, H12 1.093, H13 1.085
O2: C1 1.420, C3 1.393
C3: O2 1.393, C4 1.551, C7 1.543, H14 1.095
C4: C3 1.551, O5 1.203, N6 1.370
O5: C4 1.203
N6: C4 1.370, C7 1.476, H15 1.007
C7: C3 1.543, N6 1.476, C8 1.513, H16 1.088
C8: C7 1.513, C9 1.512, H17 1.092, H18 1.092
C9: C8 1.512, O10 1.422, H19 1.092, H20 1.095
O10: C9 1.422, H21 0.958

Double bond: C4=O5

SMILES: CO[C@@H]1C(=O)N[C@H]1CCO

---

atom x y z
N1 -0.085 1.661 -1.860
C2 -0.584 0.286 -1.719
C3 -0.053 -0.350 -0.465
N4 0.646 -1.476 -0.610
C5 1.099 -2.092 0.486
C6 0.872 -1.608 1.765
C7 0.155 -0.431 1.920
C8 -0.320 0.228 0.791
N9 -1.092 1.382 0.868
H10 0.919 1.643 -1.990
H11 -0.478 2.088 -2.688
H12 -0.324 -0.369 -2.551
H13 -1.673 0.344 -1.652
H14 1.660 -3.003 0.326
H15 1.254 -2.139 2.625
H16 -0.036 -0.023 2.904
H17 -1.037 1.850 1.758
H18 -0.923 2.007 0.090

Bonds of each atom but hydrogen, with their lengths:
N1: C2 1.470, H10 1.013, H11 1.011
C2: N1 1.470, C3 1.503, H12 1.090, H13 1.093
C3: C2 1.503, N4 1.333, C8 1.408
N4: C3 1.333, C5 1.336
C5: N4 1.336, C6 1.386, H14 1.082
C6: C5 1.386, C7 1.387, H15 1.081
C7: C6 1.387, C8 1.391, H16 1.082
C8: C3 1.408, C7 1.391, N9 1.391
N9: C8 1.391, H17 1.007, H18 1.012

Aromatic bonds: C3:N4, C3:C8, N4:C5, C5:C6, C6:C7, C7:C8

SMILES: NCc1ncccc1N

---

atom x y z
C1 1.526 -0.783 0.932
C2 0.575 -0.355 0.080
C3 -0.609 0.448 0.190
C4 -1.535 0.843 -0.730
C5 -2.495 1.631 -0.024
C6 -2.082 1.654 1.267
O7 -0.937 0.941 1.420
C8 1.189 -1.037 -1.123
C9 2.291 -1.537 -0.133
H10 1.685 -0.642 1.991
H11 -1.524 0.597 -1.778
H12 -3.370 2.112 -0.421
H13 -2.473 2.112 2.156
H14 0.586 -1.826 -1.571
H15 1.547 -0.368 -1.905
H16 3.294 -1.169 -0.347
H17 2.329 -2.618 -0.008

Bonds of each atom but hydrogen, with their lengths:
C1: C2 1.347, C9 1.513, H10 1.080
C2: C1 1.347, C3 1.435, C8 1.513
C3: C2 1.435, C4 1.364, O7 1.365
C4: C3 1.364, C5 1.429, H11 1.077
C5: C4 1.429, C6 1.356, H12 1.075
C6: C5 1.356, O7 1.357, H13 1.074
O7: C3 1.365, C6 1.357
C8: C2 1.513, C9 1.563, H14 1.089, H15 1.090
C9: C1 1.513, C8 1.563, H16 1.090, H17 1.089

Double bond: C1=C2
Aromatic bonds: C3:C4, C3:O7, C4:C5, C5:C6, C6:O7

SMILES: C1=C(c2ccco2)CC1